# Computed tautomers (gas phase, 298.15 K, ±3 kJ/mol)

tautomer A,tautomer B,ΔH (A to B) (kJ/mol),ΔG (A to B) (kJ/mol)
CC(=O)OC(N)C(=O)NCC(F)(F)F,CC(=O)OC(N)C(O)=NCC(F)(F)F,48.6,48.2
CC(=O)OC(N)C(=O)NCC(F)(F)F,C=C(O)OC(N)=C(O)NCC(F)(F)F,218.9,218.8
CC(=O)OC(N)C(=O)NCC(F)(F)F,C=C(O)OC(N)C(O)=NCC(F)(F)F,156.6,160.2
CC(=O)OC(N)C(=O)NCC(F)(F)F,CC(=O)OC(=N)C(O)NCC(F)(F)F,89.4,88.5